Conformers (computed, isolated molecules, atoms numbered as in the SMILES, hydrogens last, from a machine-learned potential, ±0.1 kcal/mol)

CO[C@]12CC[C@@H](SC)N[C@]1(NN)CCCCO2

conformer: shape | relative energy (kcal/mol)
1: C1-O2-C3-C4 -57°; C5-C6-S7-C8 -75°; N9-C10-N11-N12 -52°; C10-N11-N12-H31 96°; O2 on C3 axial; O17 on C3 equatorial; S7 on C6 axial; N11 on C10 axial; C13 on C10 equatorial | 0.00
2: C1-O2-C3-C4 -59°; C5-C6-S7-C8 -166°; N9-C10-N11-N12 -56°; C10-N11-N12-H31 -160°; O2 on C3 axial; O17 on C3 equatorial; S7 on C6 axial; N11 on C10 axial; C13 on C10 equatorial | 0.71
3: C1-O2-C3-C4 -58°; C5-C6-S7-C8 -65°; N9-C10-N11-N12 -50°; C10-N11-N12-H31 31°; O2 on C3 axial; O17 on C3 equatorial; S7 on C6 axial; N11 on C10 axial; C13 on C10 equatorial | 1.61
4: C1-O2-C3-C4 -61°; C5-C6-S7-C8 65°; N9-C10-N11-N12 48°; C10-N11-N12-H31 87°; hydrogen bond N12-H···N9 2.30 Å | 4.16
5: C1-O2-C3-C4 -59°; C5-C6-S7-C8 60°; N9-C10-N11-N12 -64°; C10-N11-N12-H31 41°; hydrogen bond N12-H···N9 2.25 Å | 4.25

CCNC(=O)[C@H](N)C(F)(F)F

1: C1-C2-N3-C4 -83°; C2-N3-C4-O5 -2°; N3-C4-C6-N7 -20°; C4-C6-N7-H19 166°; C4-C6-C8-F9 176° | 0.00
2: C1-C2-N3-C4 -84°; C2-N3-C4-O5 -7°; N3-C4-C6-N7 22°; C4-C6-N7-H19 68°; C4-C6-C8-F9 177° | 0.31
3: C1-C2-N3-C4 -164°; C2-N3-C4-O5 3°; N3-C4-C6-N7 -17°; C4-C6-N7-H19 -75°; C4-C6-C8-F9 175° | 0.49
4: C1-C2-N3-C4 -81°; C2-N3-C4-O5 0°; N3-C4-C6-N7 166°; C4-C6-N7-H19 19°; C4-C6-C8-F9 53°; hydrogen bond N7-H···O5 2.07 Å | 0.55
5: C1-C2-N3-C4 -156°; C2-N3-C4-O5 -2°; N3-C4-C6-N7 27°; C4-C6-N7-H19 68°; C4-C6-C8-F9 179° | 1.01

N[C@H]1C[C@H]2CC[C@H](/C=N/c3ncon3)C[C@@H]2N1

1: H18-N1-C2-C3 -176°; C6-C7-C8-N9 -5°; C8-N9-C10-N11 -2°; C3 on C4 equatorial; C8 on C7 equatorial; N17 on C16 equatorial | 0.00
2: H18-N1-C2-C3 63°; C6-C7-C8-N9 -120°; C8-N9-C10-N11 3°; C3 on C4 equatorial; C8 on C7 equatorial; N17 on C16 equatorial | 0.78
3: H18-N1-C2-C3 -175°; C6-C7-C8-N9 -120°; C8-N9-C10-N11 -137°; C3 on C4 equatorial; C8 on C7 equatorial; N17 on C16 equatorial | 0.84
4: H18-N1-C2-C3 -175°; C6-C7-C8-N9 121°; C8-N9-C10-N11 -136°; C3 on C4 equatorial; C8 on C7 equatorial; N17 on C16 equatorial | 1.10

N[C@H]1C[C@H]2CC[C@H](/C=N\c3ncon3)C[C@@H]2N1

1: H18-N1-C2-C3 -62°; C6-C7-C8-N9 106°; C8-N9-C10-N11 126°; C3 on C4 equatorial; C8 on C7 equatorial; N17 on C16 equatorial | 0.00
2: H18-N1-C2-C3 -61°; C6-C7-C8-N9 133°; C8-N9-C10-N11 -128°; C3 on C4 equatorial; C8 on C7 equatorial; N17 on C16 equatorial | 0.14
3: H18-N1-C2-C3 -176°; C6-C7-C8-N9 122°; C8-N9-C10-N11 84°; C3 on C4 equatorial; C8 on C7 equatorial; N17 on C16 equatorial | 0.71
4: H18-N1-C2-C3 166°; C6-C7-C8-N9 129°; C8-N9-C10-N11 71°; C3 on C4 equatorial; C8 on C7 equatorial; N17 on C16 equatorial | 1.05
5: H18-N1-C2-C3 62°; C6-C7-C8-N9 128°; C8-N9-C10-N11 78°; C3 on C4 equatorial; C8 on C7 equatorial; N17 on C16 equatorial | 1.44

N[C@H]1C[C@H]2CC[C@@H](/C=N/c3ncon3)C[C@H]2N1

1: H18-N1-C2-C3 175°; C6-C7-C8-N9 5°; C8-N9-C10-N11 -2° | 0.00
2: H18-N1-C2-C3 -69°; C6-C7-C8-N9 123°; C8-N9-C10-N11 3° | 0.80
3: H18-N1-C2-C3 66°; C6-C7-C8-N9 -126°; C8-N9-C10-N11 0° | 0.95
4: H18-N1-C2-C3 -56°; C6-C7-C8-N9 -120°; C8-N9-C10-N11 -2° | 1.16
5: H18-N1-C2-C3 -177°; C6-C7-C8-N9 119°; C8-N9-C10-N11 1° | 1.38

CC(C)(C)NC(=O)n1ncnc1O[C@H](C(=O)O)c1ncncn1

1: C1-C2-N5-C6 -60°; C2-N5-C6-O7 0°; N5-C6-N8-N9 -1°; N11-C12-O13-C14 2°; C12-O13-C14-C15 -179° | 0.00
2: C1-C2-N5-C6 180°; C2-N5-C6-O7 -1°; N5-C6-N8-N9 3°; N11-C12-O13-C14 -7°; C12-O13-C14-C15 -73° | 1.24
3: C1-C2-N5-C6 61°; C2-N5-C6-O7 0°; N5-C6-N8-N9 1°; N11-C12-O13-C14 -2°; C12-O13-C14-C15 -74° | 1.83
4: C1-C2-N5-C6 -62°; C2-N5-C6-O7 1°; N5-C6-N8-N9 -2°; N11-C12-O13-C14 7°; C12-O13-C14-C15 -171° | 1.93